# Enthalpies of isomers (computed, isolated molecules, 298.15 K, ±0.2 kcal/mol)

## C4H4FNO

isomer	enthalpy above the lowest of these (kcal/mol)
N#C/C=C/[C@H](O)F	0.0
N#C/C=C\[C@H](O)F	0.3

## C8H15NO3

isomer	enthalpy above the lowest of these (kcal/mol)
COCCN(C)/C=C/OC(C)=O	0.0
COCCN(C)/C=C\OC(C)=O	1.5

## C11H13F3N2O3

isomer	enthalpy above the lowest of these (kcal/mol)
O=C[C@]1(OC(F)(F)F)CO[C@@H](CNc2ccc[nH]2)C1	0.0
O=C[C@]1(OC(F)(F)F)CO[C@H](CNc2ccc[nH]2)C1	1.4